Acidities (computed, isolated molecules, 298.15 K, ±3 kJ/mol)

**CN(c1ccnnn1)C1OCSC2CCNCC21**

ion formed	atom	deprotonation enthalpy (kJ/mol)
CN(c1ccnnn1)C1OCSC2CC[N-]CC21	N	1566

**CN(c1cnc[nH]1)c1nnns1**

ion formed	atom	deprotonation enthalpy (kJ/mol)
CN(c1cnc[n-]1)c1nnns1	N	1365

**CN(c1cncnc1)C1CC(CO)c2ncnc(S(N)(=O)=O)c21**

ion formed	atom	deprotonation enthalpy (kJ/mol)
CN(c1cncnc1)C1CC(CO)c2ncnc(S([NH-])(=O)=O)c21	N	1374
CN(c1cncnc1)C1CC(C[O-])c2ncnc(S(N)(=O)=O)c21	O	1475

**CN(c1cnn[nH]1)C1COC(C(C)(C)C)c2n[nH]cc21**

ion formed	atom	deprotonation enthalpy (kJ/mol)
CN(c1cnn[nH]1)C1COC(C(C)(C)C)c2n[n-]cc21	N	1402
CN(c1cnn[n-]1)C1COC(C(C)(C)C)c2n[nH]cc21	N	1406

**CN(c1cnnc(C(=O)O)c1)c1nccc2c1CC2**

ion formed	atom	deprotonation enthalpy (kJ/mol)
CN(c1cnnc(C(=O)[O-])c1)c1nccc2c1CC2	O	1412